Relaxed molecules: calculated positions (Å); atoms in no particular order

13
C3H6BrNO2
H 0.615 -0.243 -2.318
O -0.476 -1.861 0.478
H 1.710 -0.077 -1.117
H 0.078 -1.546 -0.275
N 0.734 -0.255 -1.315
C -0.795 -0.816 1.238
H 0.240 1.782 -0.854
C -0.105 0.762 -0.678
H -1.114 0.671 -1.084
O -1.520 -0.898 2.191
Br 1.594 0.650 1.606
H -0.767 1.305 1.307
C -0.193 0.526 0.820

SMILES: NC[C@H](Br)C(=O)O

21
C9H9NOS
H -2.432 -0.113 -1.650
C 2.520 1.269 3.358
C 1.117 1.391 3.227
C -1.767 -1.651 -3.766
H 4.166 0.698 2.015
H 3.066 1.494 4.261
O 0.191 -1.957 -2.440
C -0.897 -1.432 -2.558
S 1.983 0.580 0.951
H -2.007 -0.695 -4.231
H -2.321 0.864 0.532
H 0.257 -0.677 -0.315
C -0.724 -0.230 -0.412
C 3.117 0.853 2.202
N -0.688 1.138 1.660
H 0.444 1.729 4.000
C 0.650 1.041 1.981
H -1.259 -2.294 -4.477
C -1.441 -0.531 -1.506
H -2.711 -2.107 -3.461
C -1.263 0.630 0.628

SMILES: CC(=O)/C=C/C=N\c1cccs1

20
C6H10O3S
O 0.218 -0.696 2.362
C -0.320 -1.071 -0.407
H -3.252 1.408 -1.905
H -0.022 -0.629 -3.549
H 3.035 1.501 3.202
H 1.332 1.250 3.678
H -0.664 -2.331 -2.071
H -1.499 1.490 -2.171
O 0.284 -0.576 -2.640
C 0.857 -0.140 1.503
O 1.893 0.677 1.764
C -2.294 0.966 -1.647
C 0.632 -0.254 0.047
H -2.141 1.034 -0.573
C -0.651 -1.260 -1.845
C 2.186 0.828 3.155
H 1.258 0.323 -0.617
S -2.368 -0.753 -2.181
H 2.431 -0.134 3.596
H -0.918 -1.633 0.300

SMILES: COC(=O)/C=C/[C@H](O)SC

16
C5H7BrO3
H 0.910 0.423 -1.327
C -0.093 0.066 -1.116
H -0.282 2.154 2.707
H 1.960 -1.104 0.318
C -0.846 1.022 -0.211
C -0.063 1.371 1.028
H 1.016 -2.570 0.911
O 0.907 -2.194 -1.180
O -0.855 1.921 1.966
H -1.816 0.615 0.075
C 1.134 -1.787 0.174
H -1.046 1.958 -0.735
Br -1.004 0.013 -2.844
H -1.003 -1.783 -0.373
C -0.038 -1.328 -0.573
O 1.121 1.221 1.177

SMILES: O=C(O)C[C@H](Br)[C@@H]1CO1